Calculated electron affinities of radicals (isolated molecules, 298.15 K, machine-learned potential, ±2 kJ/mol)

| radical | anion | electron affinity (kJ/mol) |
| --- | --- | --- |
| O=C1C=CC=C[C]1C1CCC1 | O=c1cccc[c-]1C1CCC1 | 218 |